# Geometry (calculated, gas phase, Å, at the energy minimum)

24
C5H15NO2Si
H 1.710 -0.725 -0.845
H 0.456 1.029 -0.458
H -2.092 -0.237 1.809
O 0.175 -1.313 1.290
H 0.499 0.660 1.869
H -0.476 -1.416 -1.805
H -1.624 2.060 -1.220
N -1.337 0.073 -0.597
C -1.029 -0.483 -1.909
H 3.132 0.311 -0.776
H -3.096 1.083 -1.210
H 2.873 -1.139 1.242
C 1.004 -0.311 1.880
H 1.172 -0.585 2.922
C 2.157 0.129 -0.328
H -0.414 0.210 -2.487
C -2.157 1.272 -0.681
C 2.324 -0.200 1.147
H 2.910 0.584 1.631
H -1.902 -2.285 0.456
H -1.942 -0.689 -2.477
Si -1.334 -0.964 0.772
H -2.391 1.639 0.316
O 1.382 1.297 -0.540

Structure: CN(C)[SiH2]OCCCO

29
C10H16NOP
C -0.599 2.352 0.206
H -1.424 0.048 -1.535
H 3.598 0.208 -1.737
H -1.418 2.736 0.812
H 3.717 -0.171 0.720
P 0.068 0.822 0.972
C -2.746 -1.518 -0.968
C -1.771 -0.567 -0.714
C 3.320 0.848 0.854
C -3.210 -2.320 0.072
N 2.471 1.245 -0.257
H 4.082 1.885 -1.414
H 0.201 3.091 0.187
H -1.322 -1.090 2.592
H -0.955 2.189 -0.812
H -3.065 -2.787 2.163
C 3.226 1.216 -1.496
C -2.700 -2.165 1.354
H 2.753 0.876 1.782
H 1.554 -0.683 -0.256
H 4.159 1.537 0.935
H -3.157 -1.653 -1.958
H 2.599 1.558 -2.318
C -1.719 -1.207 1.592
H 0.837 0.529 -1.327
C 1.298 0.386 -0.347
C -1.235 -0.393 0.568
O -4.168 -3.240 -0.232
H -4.394 -3.730 0.562

Structure: CN(C)C[P@@](C)c1ccc(O)cc1

16
C5H8O3
O 1.066 -0.943 0.193
C 0.065 -2.135 -1.911
H -0.733 1.834 2.170
H -1.671 -0.192 1.136
C -0.914 0.370 0.588
H 0.980 -1.692 -2.294
C 0.840 2.151 0.804
O 0.848 2.294 -0.394
O -0.691 -1.157 -1.187
H 0.510 0.601 2.197
H -0.576 -2.456 -2.723
H 1.534 2.726 1.441
C -0.092 1.222 1.531
H -1.433 0.978 -0.151
C -0.050 -0.628 -0.137
H 0.317 -2.971 -1.264

Structure: COC(=O)CCC=O